Isomers (computed, isolated molecules, 298.15 K)

C14H16NO2P (±0.03 eV):

{"isomer": "CP(C)/C=C/C=C/C=C/c1ccc([N+](=O)[O-])cc1", "enthalpy_above_the_lowest_of_these_ev": 3.754}
{"isomer": "C=C[C@@H](OC(=O)Cc1ccc(C#N)cc1)P(C)C", "enthalpy_above_the_lowest_of_these_ev": 0.482}
{"isomer": "Cc1ccc([P@@](C)CNC(=O)c2ccccc2)o1", "enthalpy_above_the_lowest_of_these_ev": 0.000}

C14H18O2 (±0.011 eV):

{"isomer": "C=C[C@@H](CCO)OC/C=C/c1ccccc1", "enthalpy_above_the_lowest_of_these_ev": 0.029}
{"isomer": "C=C[C@@H](CCO)OC/C=C\\c1ccccc1", "enthalpy_above_the_lowest_of_these_ev": 0.000}

C7H10O4 (±0.009 eV):

{"isomer": "COC(=O)[C@@H](O)/C=C\\C(C)=O", "enthalpy_above_the_lowest_of_these_ev": 0.115}
{"isomer": "COC(=O)[C@@H](O)/C=C/C(C)=O", "enthalpy_above_the_lowest_of_these_ev": 0.000}